**Computed heats of reaction (gas phase, 298.15 K, machine-learned potential, ±3 kJ/mol)**

| reaction | type | heat of reaction (kJ/mol) |
| --- | --- | --- |
| O=C(O)N1CCCO1 + chlorine (ClCl) -> O=C(O)N1OCCC1Cl + hydrogen chloride (Cl) | chlorination of a saturated carbon | -118.6 |
| O=C(O)N1CCCO1 + methylamine (CN) -> CNC(=O)N1CCCO1 + water (O) | condensation of the acid with methylamine | -39.0 |